## Calculated geometry and vibrations of CO[C@H](F)CC(C)C, C6H13FO (gas phase, Å, at the energy minimum)

21
C6H13FO
C -2.8368 0.0813 1.2920
O -1.5673 -0.4485 0.9429
C -1.2874 -0.3420 -0.3970
F -2.1598 -1.1541 -1.1219
C 0.1204 -0.8071 -0.6562
C 1.1930 -0.0055 0.0765
C 2.5605 -0.6217 -0.1895
C 1.1851 1.4638 -0.3306
H -3.6393 -0.5219 0.8710
H -2.9330 1.1100 0.9361
H -2.8959 0.0663 2.3750
H -1.4865 0.6733 -0.7546
H 0.2924 -0.7609 -1.7340
H 0.1672 -1.8563 -0.3598
H 0.9837 -0.0701 1.1460
H 2.5891 -1.6675 0.1162
H 2.8010 -0.5762 -1.2535
H 3.3408 -0.0880 0.3525
H 2.0003 2.0000 0.1549
H 1.3172 1.5635 -1.4102
H 0.2554 1.9615 -0.0561

Vibrational wavenumbers, cm⁻¹: 44, 98, 104, 157, 197, 236, 250, 288, 325, 343, 416, 458, 566, 585, 839, 853, 932, 972, 978, 1000, 1010, 1086, 1161, 1166, 1187, 1198, 1206, 1242, 1292, 1311, 1372, 1383, 1404, 1409, 1423, 1443, 1482, 1487, 1496, 1500, 1502, 1512, 1519, 1522, 3022, 3025, 3027, 3030, 3041, 3053, 3096, 3098, 3105, 3106, 3111, 3113, 3159
Zero-point energy: 117.1 kcal/mol
Entropy at 298.15 K (vibrations below 60 cm^-1 counted as 60): 405.3 J/(mol K)
Rotational constants (GHz): 3.340, 1.098, 0.983